Isomers (calculated, gas phase, 298.15 K)

C14H25N5O3 (±0.3 kcal/mol):

isomer: ΔH relative to the lowest isomer listed (kcal/mol)
CC(C)[C@H](/C=N\O)C(C)(C)[C@H]1CCO[C@H](Cn2cnnn2)O1: 5.9
CC(C)[C@H](/C=N/O)C(C)(C)[C@@H]1CCO[C@@H](Cn2cnnn2)O1: 3.7
CC(C)[C@H](/C=N/O)C(C)(C)[C@H]1CCO[C@@H](Cn2cnnn2)O1: 0.0

C5H13NOSSi (±0.4 kcal/mol):

C[Si](C)(C)C[C@H](S)N=O: 21.5
CN(C)CC(=O)SC[SiH3]: 9.6
C[Si](C)(C)/C(CS)=N\O: 6.3
C[Si](C)(C)C/C(S)=N/O: 0.0

C11H14N2O2 (±0.2 kcal/mol):

NCCC(=O)O/N=C\Cc1ccccc1: 0.7
NCCC(=O)O/N=C/Cc1ccccc1: 0.0

C3H2N4O4 (±0.5 kcal/mol):

O=[N+]([O-])c1cc([N+](=O)[O-])[nH]n1: 124.2
O=[N+]([O-])c1c[nH]c([N+](=O)[O-])n1: 111.6
O=C(O)c1n[nH]nc1[N+](=O)[O-]: 60.4
O=C(O)NC(=O)c1nnon1: 15.8
O=C(O)OC(=O)n1cnnn1: 0.0

C13H21NO4S (±0.3 kcal/mol):

COC(=O)[C@]12CCC[C@H]1C[C@@H]([N+](=O)[O-])C[C@H](SC)C2: 1.3
COC(=O)[C@]12CCC[C@@H]1C[C@H]([N+](=O)[O-])C[C@@H](SC)C2: 0.9
COC(=O)[C@]12CCC[C@H]1C[C@H]([N+](=O)[O-])C[C@@H](SC)C2: 0.3
COC(=O)[C@]12CCC[C@H]1C[C@@H]([N+](=O)[O-])C[C@@H](SC)C2: 0.0

C8H9F3O2 (±0.2 kcal/mol):

FC(F)(F)O/C=C/[C@H]1C[C@H]1[C@@H]1CO1: 2.3
FC(F)(F)O/C=C/[C@H]1C[C@@H]1[C@@H]1CO1: 1.3
FC(F)(F)O/C=C/[C@H]1C[C@H]1[C@H]1CO1: 1.0
FC(F)(F)O/C=C\[C@H]1C[C@H]1[C@H]1CO1: 0.0

C7H14O2 (±0.4 kcal/mol):

COC(CC1CC1)OC: 58.7
COC[C@H](CO)C1CC1: 55.4
CC(C)C[C@H](O)[C@H]1CO1: 45.9
CCCO/C=C\CCO: 45.1
CC(C)CO/C=C/CO: 43.1
CCOC1CCOCC1: 35.0
CC(C)(C)COCC=O: 34.7
C=C(C)C[C@H](O)CCO: 34.0
C=CC[C@H](O)[C@@H](O)CC: 33.6
CCC[C@H](CO)CC=O: 28.5
CCC(C)(C)C(=O)OC: 9.9
CCCC(C)(C)C(=O)O: 0.0

C10H19NO2 (±0.2 kcal/mol):

ON[C@H]1CCCC[C@@H]2OCC[C@@H]2C1: 1.7
ON[C@H]1CCCC[C@H]2OCC[C@@H]2C1: 0.8
ON[C@H]1CCCC[C@H]2OCC[C@H]2C1: 0.4
ON[C@H]1CCCC[C@@H]2OCC[C@H]2C1: 0.0